**Bonds broken and formed, computed (gas phase, 298.15 K, bond dissociation enthalpies in kJ/mol, ±2 kJ/mol)**

COC(=O)C1CCC(Cl)CC1 + hydrogen sulfide, S -> COC(=O)S + chlorocyclohexane, ClC1CCCCC1; broken C-C in COC(=O)C1CCC(Cl)CC1 388.0, S-H in hydrogen sulfide, S 380.5; formed C-S in COC(=O)S 331.8, C-H in chlorocyclohexane, ClC1CCCCC1 415.6; ΔH 768.5 - 747.4 = 21.1 kJ/mol

COC(=O)C1CCC(F)CC1 + chloromethane, CCl -> methane, C + O=C(OCCl)C1CCC(F)CC1; broken H-C in COC(=O)C1CCC(F)CC1 415.9, C-Cl in chloromethane, CCl 349.7; formed H-C in methane, C 438.0, C-Cl in O=C(OCCl)C1CCC(F)CC1 343.0; ΔH 765.6 - 781.0 = -15.4 kJ/mol